# Geometry, computed (isolated molecules, Å, at the energy minimum)

36
C14H14F3N3OS
H -2.3289 -4.3597 0.8062
C 0.3565 -1.3814 0.1339
C 2.1766 -1.3095 -1.9442
H -1.1635 -3.3611 1.6871
C -1.6588 -3.5069 0.7299
N -3.3854 0.1377 0.1250
H 1.5029 1.8246 3.0000
H -2.1948 2.9379 1.4849
C -0.1156 1.4022 1.0245
F 3.4431 -2.4372 -3.5850
S -0.4867 -3.9380 -0.5616
H -2.2357 -2.6237 0.4620
H 1.4872 -3.2794 -2.4419
C 1.1319 -0.2329 -0.0712
N 1.0362 0.8821 0.7735
O -2.3629 0.5010 1.0009
C 3.1285 -1.2326 -3.1013
N -0.2570 2.3299 2.0103
C 0.4711 -2.4741 -0.7180
C 1.3896 -2.4363 -1.7732
H -0.9726 4.2192 1.3960
H 1.5885 3.3505 2.1221
H -1.5529 3.6398 2.9666
F 4.2729 -0.6251 -2.7671
C 0.9416 2.7132 2.7308
C -1.3011 3.3368 1.9529
H 0.6435 3.2524 3.6268
C -1.3463 1.0229 0.2873
C -2.9530 0.4602 -1.0664
C -1.6548 1.0303 -1.0321
H -0.3305 -1.3986 0.9674
H -1.0396 1.3583 -1.8493
H -3.5859 0.2684 -1.9164
C 2.0652 -0.2075 -1.1020
H 2.6857 0.6658 -1.2393
F 2.6049 -0.5292 -4.1194

Structure: CSc1cc(/N=C(\c2ccno2)N(C)C)cc(C(F)(F)F)c1

35
C13H17NO3S
H -0.5495 2.4702 -0.3840
C -1.6399 -3.4701 -2.4114
S 1.1511 1.3973 3.7042
O 2.2882 0.5390 3.8104
H 0.7897 -0.6674 -3.4676
H -2.6396 -1.9605 -1.2645
C -0.9729 1.7124 0.2828
H 1.3852 0.8473 -0.5832
C 1.7021 3.0619 3.8158
C -0.5861 -3.7581 -3.2734
O 0.0335 1.2081 4.5620
H 0.7060 -0.8541 1.8551
H 0.8658 3.7187 3.6065
C -0.6738 0.3298 -0.2721
H -2.0412 1.9143 0.3456
H -1.2312 -0.4159 0.3053
H -2.1618 0.5283 -1.8066
C -1.8134 -2.1784 -1.9301
C 0.8083 0.0655 -0.0795
H 1.0984 -0.8906 -0.5161
N 0.6598 1.2371 2.0925
C 1.1505 0.0297 1.3938
C -1.1133 0.2290 -1.7344
O -0.8448 2.9251 2.3215
C 0.2870 -2.7456 -3.6519
H -0.5367 0.9450 -2.3262
H -0.4505 -4.7622 -3.6493
C 0.1083 -1.4533 -3.1671
H 2.0484 3.1754 4.8407
C -0.9406 -1.1536 -2.3001
H 2.5223 3.2010 3.1183
C -0.4110 2.0083 1.6558
H 1.1055 -2.9585 -4.3249
H -2.3271 -4.2507 -2.1164
H 2.2234 -0.0245 1.5483

Structure: CS(=O)(=O)N1CC[C@H](Cc2ccccc2)CC1=O

45
C16H23N3O2S
O -3.0975 -5.5871 0.0817
C -0.2341 2.4284 0.9608
C 0.9873 4.3849 -0.0420
H 0.6987 2.0851 1.4206
C -0.1355 -2.9122 -0.1550
H 1.8697 -2.2436 0.0446
C -2.0873 -4.6962 0.0428
H -1.4135 0.7933 1.7173
H 1.7051 1.8867 -0.9200
H 0.1796 3.3601 -3.0984
C -1.1894 -4.6424 1.1235
H -0.6845 3.1280 1.6687
H 0.4218 5.5671 -1.7436
C -1.1807 1.2514 0.7518
C 1.3369 5.1505 -1.3126
H 0.5544 -3.5981 1.7785
H -1.4175 -0.5535 -0.3788
C 0.0973 3.1756 -0.3267
C -0.1857 -3.7080 0.9978
C 0.9181 -1.8578 -0.3245
C -0.6264 0.1709 -0.1742
H 1.4454 0.0810 0.4388
C 1.9964 4.2320 -2.3349
H -0.1740 -6.2270 4.8950
H 1.0274 -1.6396 -1.3859
C 1.1118 3.0263 -2.6332
H 1.6000 2.3532 -3.3399
H 0.4871 5.0400 0.6751
H -3.5894 -5.4641 -0.7396
C -1.3520 -5.5350 2.2698
C 0.5694 -0.5694 0.4255
H -0.8400 3.5282 -0.7752
S -0.2640 0.8553 -1.8184
N -1.0326 -3.0262 -1.1311
H 2.9574 3.8858 -1.9427
N -0.5304 -5.4534 3.2450
H 1.9093 4.0385 0.4381
C 0.7732 2.2687 -1.3530
H 0.3415 -0.8083 1.4703
H -2.1194 1.6186 0.3324
H 2.2074 4.7751 -3.2571
H 1.9904 5.9924 -1.0799
N -2.0125 -3.9276 -1.0227
O -0.8525 -6.3773 4.2329
H -2.1666 -6.2504 2.2782

Structure: O/N=C/c1cc(CC[C@H]2CC[C@H]3CCCC[C@@H]3S2)nnc1O

45
C16H23N3O2S
C 1.8226 -0.5921 0.3078
C 1.2901 1.7793 -0.4869
C -1.6573 -3.3304 3.5155
C 0.1263 -1.7898 2.5959
C 0.6011 2.5767 -2.7861
H 1.1860 2.1841 0.5181
H -1.9156 -1.2574 2.9967
C -1.1441 -1.8975 3.4386
H -2.2169 -4.9377 2.1812
N 0.5015 2.8702 -5.9258
H 1.8705 1.6501 -6.1703
H 2.7018 -0.8220 2.2417
H 0.9071 -0.0589 -1.5486
C 0.4110 2.5875 -1.3938
C 0.6304 -0.3507 2.5495
H 0.9038 -2.4131 3.0555
C 0.8964 0.3004 -0.5177
C -1.2694 3.9918 -2.8743
H 2.2857 0.8367 1.8492
C -1.8941 -3.8976 2.1207
H -0.9028 -1.7445 0.7133
H -0.9181 -3.9487 4.0335
O -2.1589 4.7309 -3.5656
H 0.1557 -4.4169 1.7052
N -0.5691 3.2640 -0.8122
H 0.7748 0.0041 3.5724
H -0.9542 4.1174 -5.4754
H 1.4114 2.0125 -3.2146
H -2.7483 5.1155 -2.9049
H 2.3348 1.8874 -0.7901
H -2.5751 -3.3728 4.1038
H -0.8165 -4.1712 0.2609
O 1.4286 1.9826 -5.3854
C -0.2357 3.4367 -5.0427
C -0.1358 -2.3558 1.2013
H -0.1447 0.2869 2.1116
H -0.1340 0.2082 -0.1694
H 2.8195 -0.5590 -0.1395
S 1.3513 -2.3411 0.1606
C 1.9366 -0.1957 1.7792
H -0.9466 -1.5061 4.4391
H -2.7021 -3.3412 1.6366
C -0.2601 3.3010 -3.5849
C -0.6329 -3.7964 1.2692
N -1.4148 3.9728 -1.5690

Structure: O/N=C\c1cc(CC[C@H]2CC[C@H]3CCCC[C@@H]3S2)nnc1O

29
C11H12FN3O2
F 1.1818 0.3511 -1.3108
H -2.3980 -0.4336 1.3249
N 0.3699 -1.2220 1.8495
H 3.4143 0.6703 -0.3222
H -2.9482 -0.4076 -3.5826
C -2.5168 -0.4305 0.2488
H -4.4683 -1.7636 -2.1798
C 0.8103 0.4520 0.0157
H 3.1119 -0.2063 1.1870
O 1.7065 1.2375 0.6961
H -4.1890 -1.7722 0.2814
C -3.6834 -1.1804 -1.7198
C -3.5265 -1.1855 -0.3390
C -1.6545 0.3362 -0.5343
C -0.5494 1.1282 0.1080
C 3.0635 0.7727 0.7042
N 1.0783 -2.0406 -0.0850
H 4.9188 1.4840 1.4902
O 0.8710 -3.0310 0.8193
H 3.8059 2.7638 0.9903
H 3.5132 1.8743 2.4899
C 0.7709 -0.9564 0.5548
H -1.1549 0.9253 -2.5353
H -0.7534 1.2883 1.1655
C -1.8210 0.3369 -1.9194
N 0.4291 -2.4647 2.0093
C -2.8291 -0.4164 -2.5084
H -0.4270 2.1019 -0.3655
C 3.8740 1.7884 1.4672

Structure: CCO[C@](F)(Cc1ccccc1)c1nnon1

29
C12H13N3O
H 3.2213 -0.2870 0.2061
C 1.2001 0.3875 0.5595
C -0.7961 1.7042 1.7995
C -2.1375 -0.9753 -2.8850
C 1.4279 1.2141 1.6935
N 2.7707 2.1138 3.4609
H 1.8961 2.4873 3.7831
N 0.4484 1.8513 2.3045
H -2.2927 -2.5488 -0.6014
C -1.9565 -0.5752 -1.4264
H 2.5937 -1.6722 -1.7388
N -1.1419 0.9882 0.7617
H -1.8193 -2.0035 -3.0626
H -1.5802 2.2421 2.3158
C 0.4982 -1.1729 -1.6449
O 3.8335 1.0447 1.7741
H -3.1917 -0.9132 -3.1527
H 3.6425 2.3610 3.8892
C 2.8053 1.4391 2.2945
H -2.3877 0.4158 -1.2813
H -3.7624 -1.5851 -0.7848
C -0.1508 0.3090 0.1222
C -2.7080 -1.5439 -0.5103
C 2.2004 -0.3476 -0.1290
H -2.6357 -1.2313 0.5293
H 0.2664 -1.7817 -2.5074
C 1.8401 -1.1090 -1.2068
H -1.5767 -0.3234 -3.5544
C -0.5074 -0.4879 -1.0080

Structure: CC(C)c1cccc2c(C(N)=O)ncnc12